## Computed molecules in contact (isolated molecules, best geometry found, against the relaxed molecules far apart, ±0.1 kcal/mol)

pair: binding energy (kcal/mol) | closest contact
[C-]#[N+]CCC=C with methanol, CO: 5.3 | C···H 2.15 Å
O=CCBr with ethanol, CCO: 5.3 | O···H 2.01 Å
C[C@@H](O)F with trimethylamine, CN(C)C: 11.1 | H···N 1.80 Å

19
[C-]#[N+]CCC=C and CO, binding energy 5.3 kcal/mol
C -0.56 1.18 -0.45
N 0.33 0.59 -0.91
C 1.41 -0.17 -1.46
C 1.81 -1.30 -0.51
C 0.71 -2.28 -0.28
C 0.79 -3.57 -0.62
H 1.08 -0.57 -2.42
H 2.24 0.51 -1.63
H 2.68 -1.80 -0.95
H 2.13 -0.86 0.43
H -0.20 -1.90 0.17
H 1.68 -3.98 -1.07
H -0.04 -4.25 -0.44
C -2.32 3.28 1.97
O -2.97 2.58 0.94
H -3.09 3.73 2.60
H -1.71 2.62 2.60
H -1.68 4.08 1.59
H -2.28 2.13 0.42

16
O=CCBr and CCO, binding energy 5.3 kcal/mol
O 0.55 1.64 -0.11
C 0.14 1.58 -1.25
C -0.13 2.81 -2.06
Br 0.82 2.66 -3.74
H -0.06 0.62 -1.73
H 0.21 3.70 -1.54
H -1.19 2.88 -2.31
C -0.63 -1.81 2.11
C 0.41 -2.12 1.06
O 0.36 -1.22 -0.03
H -0.60 -2.54 2.92
H -1.63 -1.82 1.67
H -0.46 -0.82 2.55
H 0.24 -3.11 0.64
H 1.41 -2.12 1.51
H 0.56 -0.33 0.30

22
C[C@@H](O)F and CN(C)C, binding energy 11.1 kcal/mol
C 0.76 1.15 3.27
C 0.66 0.59 1.88
O -0.61 0.71 1.41
F 1.54 1.32 1.05
H 1.79 1.11 3.62
H 0.13 0.57 3.94
H 0.42 2.18 3.27
H 1.03 -0.44 1.81
H -0.65 0.25 0.54
C -0.33 0.77 -1.93
N -0.47 -0.43 -1.12
C 0.75 -1.23 -1.17
C -1.61 -1.22 -1.57
H -0.13 0.52 -2.98
H 0.50 1.36 -1.54
H -1.24 1.36 -1.87
H 1.58 -0.63 -0.81
H 0.64 -2.11 -0.54
H 0.97 -1.56 -2.19
H -1.49 -1.54 -2.62
H -1.72 -2.11 -0.95
H -2.52 -0.63 -1.50